A relaxed molecule: calculated positions (Å); atoms in the order of the SMILES, hydrogens last

**C[S@](=O)/C=C\[C@H](O)c1ccc([N+](=O)[O-])cc1**

Positions:
C1 0.307 3.776 -2.614
S2 -1.304 3.218 -2.046
O3 -1.358 3.503 -0.584
C4 -1.023 1.489 -2.323
C5 -0.776 0.547 -1.409
C6 -0.546 0.756 0.080
O7 0.422 1.747 0.331
C8 -0.119 -0.541 0.725
C9 1.133 -0.669 1.319
C10 1.514 -1.873 1.902
C11 0.624 -2.933 1.883
N12 1.017 -4.204 2.503
O13 2.136 -4.275 2.989
O14 0.201 -5.114 2.495
C15 -0.633 -2.834 1.302
C16 -0.994 -1.628 0.722
H17 1.069 3.315 -1.990
H18 0.314 4.859 -2.511
H19 0.433 3.498 -3.659
H20 -1.154 1.226 -3.367
H21 -0.716 -0.473 -1.770
H22 -1.500 1.054 0.529
H23 -0.050 2.589 0.208
H24 1.799 0.179 1.328
H25 2.478 -1.995 2.368
H26 -1.299 -3.682 1.319
H27 -1.973 -1.530 0.271